# Bond dissociation enthalpies (calculated, isolated molecules, 298.15 K, machine-learned potential, ±0.5 kcal/mol)

## N#CCOC(=O)CC(F)(F)F

bond,radicals formed,bond dissociation enthalpy (kcal/mol)
C-O,[CH2]C#N + [O]C(=O)CC(F)(F)F,77.3
C-H,N#C[CH]OC(=O)CC(F)(F)F + [H],90.8
C-C,[CH2]C(=O)OCC#N + F[C](F)F,92.1
C-C,N#CCO[C]=O + [CH2]C(F)(F)F,93.4
C-O,N#CC[O] + O=[C]CC(F)(F)F,99.1
C-H,N#CCOC(=O)[CH]C(F)(F)F + [H],100.1
C-C,[C]#N + [CH2]OC(=O)CC(F)(F)F,113.5
C-F,N#CCOC(=O)C[C](F)F + [F],126.4

## N#CCOC(=O)CC(N)=O

bond,radicals formed,bond dissociation enthalpy (kcal/mol)
C-O,[CH2]C#N + NC(=O)CC([O])=O,78.0
C-C,[CH2]C(=O)OCC#N + N[C]=O,83.3
C-H,N#C[CH]OC(=O)CC(N)=O + [H],91.4
C-C,N#CCO[C]=O + [CH2]C(N)=O,92.1
C-H,N#CCOC(=O)[CH]C(N)=O + [H],93.2
C-O,N#CC[O] + NC(=O)C[C]=O,100.7
C-N,N#CCOC(=O)C[C]=O + [NH2],101.6
C-C,[C]#N + [CH2]OC(=O)CC(N)=O,113.9
N-H,N#CCOC(=O)CC([NH])=O + [H],114.9

## N#CCOC(=O)CCO

bond,radicals formed,bond dissociation enthalpy (kcal/mol)
C-O,[CH2]C#N + [O]C(=O)CCO,77.9
C-C,[CH2]C(=O)OCC#N + [CH2]O,85.0
C-H,N#C[CH]OC(=O)CCO + [H],90.8
C-H,N#CCOC(=O)C[CH]O + [H],95.6
C-O,[CH2]CC(=O)OCC#N + [OH],96.0
C-H,N#CCOC(=O)[CH]CO + [H],96.3
C-C,N#CCO[C]=O + [CH2]CO,97.9
C-O,N#CC[O] + O=[C]CCO,101.1
O-H,N#CCOC(=O)CC[O] + [H],107.5
C-C,[C]#N + [CH2]OC(=O)CCO,114.1